Bond strengths (computed, isolated molecules, 298.15 K, some bonds left out, machine-learned potential, ±2 kJ/mol)

**C=CCOC(=O)COO**

{"bond": "C-C", "radicals_formed": "[CH]=C + [CH2]OC(=O)COO", "bond_dissociation_enthalpy_kj_per_mol": 418.3}
{"bond": "C-O", "radicals_formed": "[CH2]C=C + [O]C(=O)COO", "bond_dissociation_enthalpy_kj_per_mol": 322.0}
{"bond": "C-O", "radicals_formed": "C=CC[O] + O=[C]COO", "bond_dissociation_enthalpy_kj_per_mol": 421.8}
{"bond": "C-O", "radicals_formed": "[CH2]C(=O)OCC=C + [O]O", "bond_dissociation_enthalpy_kj_per_mol": 275.5}
{"bond": "O-O", "radicals_formed": "C=CCOC(=O)C[O] + [OH]", "bond_dissociation_enthalpy_kj_per_mol": 199.4}
{"bond": "C-H", "radicals_formed": "[CH]=CCOC(=O)COO + [H]", "bond_dissociation_enthalpy_kj_per_mol": 469.9}
{"bond": "C-H", "radicals_formed": "C=[C]COC(=O)COO + [H]", "bond_dissociation_enthalpy_kj_per_mol": 460.5}
{"bond": "C-H", "radicals_formed": "C=C[CH]OC(=O)COO + [H]", "bond_dissociation_enthalpy_kj_per_mol": 351.1}
{"bond": "O-H", "radicals_formed": "C=CCOC(=O)CO[O] + [H]", "bond_dissociation_enthalpy_kj_per_mol": 377.7}

**C=CCOC(=O)COS(C)(=O)=O**

{"bond": "C-C", "radicals_formed": "[CH]=C + [CH2]OC(=O)COS(C)(=O)=O", "bond_dissociation_enthalpy_kj_per_mol": 421.0}
{"bond": "C-O", "radicals_formed": "[CH2]C=C + CS(=O)(=O)OCC([O])=O", "bond_dissociation_enthalpy_kj_per_mol": 325.5}
{"bond": "C-O", "radicals_formed": "C=CC[O] + CS(=O)(=O)OC[C]=O", "bond_dissociation_enthalpy_kj_per_mol": 424.6}
{"bond": "C-C", "radicals_formed": "C=CCO[C]=O + [CH2]OS(C)(=O)=O", "bond_dissociation_enthalpy_kj_per_mol": 386.0}
{"bond": "C-O", "radicals_formed": "[CH2]C(=O)OCC=C + CS([O])(=O)=O", "bond_dissociation_enthalpy_kj_per_mol": 344.7}
{"bond": "O-S", "radicals_formed": "C=CCOC(=O)C[O] + C[S](=O)=O", "bond_dissociation_enthalpy_kj_per_mol": 349.1}
{"bond": "C-S", "radicals_formed": "C=CCOC(=O)CO[S](=O)=O + [CH3]", "bond_dissociation_enthalpy_kj_per_mol": 330.9}
{"bond": "C-H", "radicals_formed": "[CH]=CCOC(=O)COS(C)(=O)=O + [H]", "bond_dissociation_enthalpy_kj_per_mol": 467.4}
{"bond": "C-H", "radicals_formed": "C=[C]COC(=O)COS(C)(=O)=O + [H]", "bond_dissociation_enthalpy_kj_per_mol": 456.6}
{"bond": "C-H", "radicals_formed": "C=C[CH]OC(=O)COS(C)(=O)=O + [H]", "bond_dissociation_enthalpy_kj_per_mol": 353.4}
{"bond": "C-H", "radicals_formed": "C=CCOC(=O)[CH]OS(C)(=O)=O + [H]", "bond_dissociation_enthalpy_kj_per_mol": 400.4}
{"bond": "C-H", "radicals_formed": "[CH2]S(=O)(=O)OCC(=O)OCC=C + [H]", "bond_dissociation_enthalpy_kj_per_mol": 438.5}

**C=CCOC(=O)CP(C)C**

{"bond": "C-C", "radicals_formed": "[CH]=C + [CH2]OC(=O)CP(C)C", "bond_dissociation_enthalpy_kj_per_mol": 415.5}
{"bond": "C-O", "radicals_formed": "[CH2]C=C + CP(C)CC([O])=O", "bond_dissociation_enthalpy_kj_per_mol": 307.2}
{"bond": "C-O", "radicals_formed": "C=CC[O] + CP(C)C[C]=O", "bond_dissociation_enthalpy_kj_per_mol": 419.0}
{"bond": "C-C", "radicals_formed": "C=CCO[C]=O + [CH2]P(C)C", "bond_dissociation_enthalpy_kj_per_mol": 376.0}
{"bond": "C-P", "radicals_formed": "[CH2]C(=O)OCC=C + C[P]C", "bond_dissociation_enthalpy_kj_per_mol": 297.1}
{"bond": "C-P", "radicals_formed": "C=CCOC(=O)C[P]C + [CH3]", "bond_dissociation_enthalpy_kj_per_mol": 314.1}
{"bond": "C-H", "radicals_formed": "[CH]=CCOC(=O)CP(C)C + [H]", "bond_dissociation_enthalpy_kj_per_mol": 468.4}
{"bond": "C-H", "radicals_formed": "C=[C]COC(=O)CP(C)C + [H]", "bond_dissociation_enthalpy_kj_per_mol": 457.7}
{"bond": "C-H", "radicals_formed": "C=C[CH]OC(=O)CP(C)C + [H]", "bond_dissociation_enthalpy_kj_per_mol": 347.2}
{"bond": "C-H", "radicals_formed": "C=CCOC(=O)[CH]P(C)C + [H]", "bond_dissociation_enthalpy_kj_per_mol": 382.0}
{"bond": "C-H", "radicals_formed": "[CH2]P(C)CC(=O)OCC=C + [H]", "bond_dissociation_enthalpy_kj_per_mol": 408.3}

**C=CCOC(=O)CS**

{"bond": "C-C", "radicals_formed": "[CH]=C + [CH2]OC(=O)CS", "bond_dissociation_enthalpy_kj_per_mol": 417.0}
{"bond": "C-O", "radicals_formed": "[CH2]C=C + [O]C(=O)CS", "bond_dissociation_enthalpy_kj_per_mol": 309.9}
{"bond": "C-O", "radicals_formed": "C=CC[O] + O=[C]CS", "bond_dissociation_enthalpy_kj_per_mol": 415.2}
{"bond": "C-C", "radicals_formed": "C=CCO[C]=O + [CH2]S", "bond_dissociation_enthalpy_kj_per_mol": 356.8}
{"bond": "C-S", "radicals_formed": "[CH2]C(=O)OCC=C + [SH]", "bond_dissociation_enthalpy_kj_per_mol": 289.3}
{"bond": "C-H", "radicals_formed": "[CH]=CCOC(=O)CS + [H]", "bond_dissociation_enthalpy_kj_per_mol": 468.2}
{"bond": "C-H", "radicals_formed": "C=[C]COC(=O)CS + [H]", "bond_dissociation_enthalpy_kj_per_mol": 459.4}
{"bond": "C-H", "radicals_formed": "C=C[CH]OC(=O)CS + [H]", "bond_dissociation_enthalpy_kj_per_mol": 349.8}
{"bond": "C-H", "radicals_formed": "C=CCOC(=O)[CH]S + [H]", "bond_dissociation_enthalpy_kj_per_mol": 351.5}
{"bond": "S-H", "radicals_formed": "C=CCOC(=O)C[S] + [H]", "bond_dissociation_enthalpy_kj_per_mol": 366.8}

**C=CCOC(=O)CS(C)(=O)=O**

{"bond": "C-C", "radicals_formed": "[CH]=C + [CH2]OC(=O)CS(C)(=O)=O", "bond_dissociation_enthalpy_kj_per_mol": 422.3}
{"bond": "C-O", "radicals_formed": "[CH2]C=C + CS(=O)(=O)CC([O])=O", "bond_dissociation_enthalpy_kj_per_mol": 325.3}
{"bond": "C-O", "radicals_formed": "C=CC[O] + CS(=O)(=O)C[C]=O", "bond_dissociation_enthalpy_kj_per_mol": 429.7}
{"bond": "C-C", "radicals_formed": "C=CCO[C]=O + [CH2]S(C)(=O)=O", "bond_dissociation_enthalpy_kj_per_mol": 395.6}
{"bond": "C-S", "radicals_formed": "[CH2]C(=O)OCC=C + C[S](=O)=O", "bond_dissociation_enthalpy_kj_per_mol": 278.4}
{"bond": "C-S", "radicals_formed": "C=CCOC(=O)C[S](=O)=O + [CH3]", "bond_dissociation_enthalpy_kj_per_mol": 311.8}
{"bond": "C-H", "radicals_formed": "[CH]=CCOC(=O)CS(C)(=O)=O + [H]", "bond_dissociation_enthalpy_kj_per_mol": 469.7}
{"bond": "C-H", "radicals_formed": "C=[C]COC(=O)CS(C)(=O)=O + [H]", "bond_dissociation_enthalpy_kj_per_mol": 456.0}
{"bond": "C-H", "radicals_formed": "C=C[CH]OC(=O)CS(C)(=O)=O + [H]", "bond_dissociation_enthalpy_kj_per_mol": 355.3}
{"bond": "C-H", "radicals_formed": "C=CCOC(=O)[CH]S(C)(=O)=O + [H]", "bond_dissociation_enthalpy_kj_per_mol": 421.4}
{"bond": "C-H", "radicals_formed": "[CH2]S(=O)(=O)CC(=O)OCC=C + [H]", "bond_dissociation_enthalpy_kj_per_mol": 438.0}

**C=CCOC(=O)CSC**

{"bond": "C-C", "radicals_formed": "[CH]=C + [CH2]OC(=O)CSC", "bond_dissociation_enthalpy_kj_per_mol": 419.0}
{"bond": "C-O", "radicals_formed": "[CH2]C=C + CSCC([O])=O", "bond_dissociation_enthalpy_kj_per_mol": 300.5}
{"bond": "C-O", "radicals_formed": "C=CC[O] + CSC[C]=O", "bond_dissociation_enthalpy_kj_per_mol": 419.0}
{"bond": "C-C", "radicals_formed": "C=CCO[C]=O + [CH2]SC", "bond_dissociation_enthalpy_kj_per_mol": 357.2}
{"bond": "C-S", "radicals_formed": "[CH2]C(=O)OCC=C + C[S]", "bond_dissociation_enthalpy_kj_per_mol": 288.7}
{"bond": "C-S", "radicals_formed": "C=CCOC(=O)C[S] + [CH3]", "bond_dissociation_enthalpy_kj_per_mol": 316.9}
{"bond": "C-H", "radicals_formed": "[CH]=CCOC(=O)CSC + [H]", "bond_dissociation_enthalpy_kj_per_mol": 469.6}
{"bond": "C-H", "radicals_formed": "C=[C]COC(=O)CSC + [H]", "bond_dissociation_enthalpy_kj_per_mol": 456.0}
{"bond": "C-H", "radicals_formed": "C=C[CH]OC(=O)CSC + [H]", "bond_dissociation_enthalpy_kj_per_mol": 351.6}
{"bond": "C-H", "radicals_formed": "C=CCOC(=O)[CH]SC + [H]", "bond_dissociation_enthalpy_kj_per_mol": 362.5}
{"bond": "C-H", "radicals_formed": "[CH2]SCC(=O)OCC=C + [H]", "bond_dissociation_enthalpy_kj_per_mol": 396.8}

**C=CCOC(=O)C[N+](=O)[O-]**

{"bond": "C-C", "radicals_formed": "[CH]=C + [CH2]OC(=O)C[N+](=O)[O-]", "bond_dissociation_enthalpy_kj_per_mol": 420.9}
{"bond": "C-O", "radicals_formed": "[CH2]C=C + [O]C(=O)C[N+](=O)[O-]", "bond_dissociation_enthalpy_kj_per_mol": 325.1}
{"bond": "C-O", "radicals_formed": "C=CC[O] + O=[C]C[N+](=O)[O-]", "bond_dissociation_enthalpy_kj_per_mol": 420.8}
{"bond": "C-C", "radicals_formed": "C=CCO[C]=O + [CH2][N+](=O)[O-]", "bond_dissociation_enthalpy_kj_per_mol": 369.1}
{"bond": "C-H", "radicals_formed": "[CH]=CCOC(=O)C[N+](=O)[O-] + [H]", "bond_dissociation_enthalpy_kj_per_mol": 466.4}
{"bond": "C-H", "radicals_formed": "C=[C]COC(=O)C[N+](=O)[O-] + [H]", "bond_dissociation_enthalpy_kj_per_mol": 459.8}
{"bond": "C-H", "radicals_formed": "C=C[CH]OC(=O)C[N+](=O)[O-] + [H]", "bond_dissociation_enthalpy_kj_per_mol": 352.5}
{"bond": "C-H", "radicals_formed": "C=CCOC(=O)[CH][N+](=O)[O-] + [H]", "bond_dissociation_enthalpy_kj_per_mol": 414.0}
{"bond": "C-N", "radicals_formed": "[CH2]C(=O)OCC=C + O=[N+][O-]", "bond_dissociation_enthalpy_kj_per_mol": 217.7}

**C=CCOC(=O)Cc1ccc(OC)cc1**

{"bond": "C-C", "radicals_formed": "[CH]=C + [CH2]OC(=O)Cc1ccc(OC)cc1", "bond_dissociation_enthalpy_kj_per_mol": 416.8}
{"bond": "C-O", "radicals_formed": "[CH2]C=C + COc1ccc(CC([O])=O)cc1", "bond_dissociation_enthalpy_kj_per_mol": 308.0}
{"bond": "C-O", "radicals_formed": "C=CC[O] + COc1ccc(C[C]=O)cc1", "bond_dissociation_enthalpy_kj_per_mol": 418.6}
{"bond": "C-C", "radicals_formed": "C=CCO[C]=O + [CH2]c1ccc(OC)cc1", "bond_dissociation_enthalpy_kj_per_mol": 336.3}
{"bond": "C-C", "radicals_formed": "[CH2]C(=O)OCC=C + COc1cc[c]cc1", "bond_dissociation_enthalpy_kj_per_mol": 416.0}
{"bond": "C-O", "radicals_formed": "C=CCOC(=O)Cc1cc[c]cc1 + C[O]", "bond_dissociation_enthalpy_kj_per_mol": 423.5}
{"bond": "C-O", "radicals_formed": "C=CCOC(=O)Cc1ccc([O])cc1 + [CH3]", "bond_dissociation_enthalpy_kj_per_mol": 269.3}
{"bond": "C-H", "radicals_formed": "[CH]=CCOC(=O)Cc1ccc(OC)cc1 + [H]", "bond_dissociation_enthalpy_kj_per_mol": 467.7}
{"bond": "C-H", "radicals_formed": "C=[C]COC(=O)Cc1ccc(OC)cc1 + [H]", "bond_dissociation_enthalpy_kj_per_mol": 459.0}
{"bond": "C-H", "radicals_formed": "C=C[CH]OC(=O)Cc1ccc(OC)cc1 + [H]", "bond_dissociation_enthalpy_kj_per_mol": 348.6}
{"bond": "C-H", "radicals_formed": "C=CCOC(=O)[CH]c1ccc(OC)cc1 + [H]", "bond_dissociation_enthalpy_kj_per_mol": 346.5}
{"bond": "C-H", "radicals_formed": "C=CCOC(=O)Cc1[c]cc(OC)cc1 + [H]", "bond_dissociation_enthalpy_kj_per_mol": 472.2}
{"bond": "C-H", "radicals_formed": "C=CCOC(=O)Cc1c[c]c(OC)cc1 + [H]", "bond_dissociation_enthalpy_kj_per_mol": 471.5}
{"bond": "C-H", "radicals_formed": "[CH2]Oc1ccc(CC(=O)OCC=C)cc1 + [H]", "bond_dissociation_enthalpy_kj_per_mol": 408.2}